Conformers, computed (gas phase, atoms numbered as in the SMILES, hydrogens last, machine-learned potential, ±0.4 kJ/mol)

**CN([C@H](Cl)NO)[C@]1([C@H](C#N)[C@H](COP(C)C)c2cnn[nH]2)CO1**

conformer: shape | ΔE (kJ/mol)
- 1: C1-N2-C3-Cl4 58°; N2-C3-N5-O6 -162°; C3-N5-O6-H29 -112°; C1-N2-C7-C8 85°; N2-C7-C8-C9 -173°; hydrogen bond N21-H···O13 2.04 Å | 0.00
- 2: C1-N2-C3-Cl4 -71°; N2-C3-N5-O6 -176°; C3-N5-O6-H29 -52°; C1-N2-C7-C8 -90°; N2-C7-C8-C9 80° | 10.66
- 3: C1-N2-C3-Cl4 -63°; N2-C3-N5-O6 -159°; C3-N5-O6-H29 130°; C1-N2-C7-C8 -81°; N2-C7-C8-C9 66° | 24.43
- 4: C1-N2-C3-Cl4 -91°; N2-C3-N5-O6 -166°; C3-N5-O6-H29 -123°; C1-N2-C7-C8 -150°; N2-C7-C8-C9 29° | 26.29

**CN([C@H](Cl)NO)[C@]1([C@H](C#N)[C@@H](COP(C)C)c2cnn[nH]2)CO1**

- 1: C1-N2-C3-Cl4 52°; N2-C3-N5-O6 -50°; C3-N5-O6-H29 -106°; C1-N2-C7-C8 113°; N2-C7-C8-C9 53°; hydrogen bond N21-H···O6 1.92 Å | 0.00
- 2: C1-N2-C3-Cl4 -70°; N2-C3-N5-O6 -168°; C3-N5-O6-H29 -101°; C1-N2-C7-C8 -119°; N2-C7-C8-C9 176°; hydrogen bond N5-H···O13 1.99 Å; hydrogen bond N21-H···O23 2.01 Å | 2.07
- 3: C1-N2-C3-Cl4 61°; N2-C3-N5-O6 -166°; C3-N5-O6-H29 -109°; C1-N2-C7-C8 -83°; N2-C7-C8-C9 -173° | 7.03
- 4: C1-N2-C3-Cl4 49°; N2-C3-N5-O6 -170°; C3-N5-O6-H29 -107°; C1-N2-C7-C8 114°; N2-C7-C8-C9 62° | 23.43
- 5: C1-N2-C3-Cl4 54°; N2-C3-N5-O6 -166°; C3-N5-O6-H29 -108°; C1-N2-C7-C8 104°; N2-C7-C8-C9 -53° | 23.85

**CN([C@H](Cl)NO)[C@]1([C@@H](C#N)[C@H](COP(C)C)c2cnn[nH]2)CO1**

- 1: C1-N2-C3-Cl4 53°; N2-C3-N5-O6 -162°; C3-N5-O6-H29 95°; C1-N2-C7-C8 83°; N2-C7-C8-C9 -83° | 0.00
- 2: C1-N2-C3-Cl4 57°; N2-C3-N5-O6 -79°; C3-N5-O6-H29 119°; C1-N2-C7-C8 95°; N2-C7-C8-C9 -47° | 6.18
- 3: C1-N2-C3-Cl4 -63°; N2-C3-N5-O6 -161°; C3-N5-O6-H29 -109°; C1-N2-C7-C8 -97°; N2-C7-C8-C9 -74° | 10.14
- 4: C1-N2-C3-Cl4 -62°; N2-C3-N5-O6 -170°; C3-N5-O6-H29 130°; C1-N2-C7-C8 -128°; N2-C7-C8-C9 -102° | 12.64

**CN([C@H](Cl)NO)[C@@]1([C@H](C#N)[C@H](COP(C)C)c2cnn[nH]2)CO1**

- 1: C1-N2-C3-Cl4 68°; N2-C3-N5-O6 -84°; C3-N5-O6-H29 96°; C1-N2-C7-C8 -168°; N2-C7-C8-C9 173°; hydrogen bond O6-H···O23 2.17 Å | 0.00
- 2: C1-N2-C3-Cl4 54°; N2-C3-N5-O6 64°; C3-N5-O6-H29 112°; C1-N2-C7-C8 87°; N2-C7-C8-C9 -175° | 17.43
- 3: C1-N2-C3-Cl4 56°; N2-C3-N5-O6 -79°; C3-N5-O6-H29 113°; C1-N2-C7-C8 152°; N2-C7-C8-C9 89° | 20.40
- 4: C1-N2-C3-Cl4 -71°; N2-C3-N5-O6 -167°; C3-N5-O6-H29 -107°; C1-N2-C7-C8 -95°; N2-C7-C8-C9 63° | 27.10
- 5: C1-N2-C3-Cl4 -70°; N2-C3-N5-O6 -161°; C3-N5-O6-H29 -111°; C1-N2-C7-C8 -92°; N2-C7-C8-C9 -63°; hydrogen bond N21-H···O13 2.13 Å | 28.73

**CN(C(F)(F)F)[C@]12CSC[C@H]1[C@H](O)C[C@@H](F)[C@H]2Oc1cccnc1**

- 1: C1-N2-C3-F4 60°; C1-N2-C7-C8 -28°; C11-C12-O13-H34 167°; C15-C17-O18-C19 -71°; C17-O18-C19-C20 163°; N2 on C7 equatorial; C8 on C7 axial; C10 on C11 equatorial; O13 on C12 equatorial; F16 on C15 axial; O18 on C17 equatorial | 0.00
- 2: C1-N2-C3-F4 -47°; C1-N2-C7-C8 1°; C11-C12-O13-H34 169°; C15-C17-O18-C19 -151°; C17-O18-C19-C20 30°; N2 on C7 equatorial; C8 on C7 axial; C10 on C11 equatorial; O13 on C12 equatorial; F16 on C15 axial; O18 on C17 equatorial | 6.55
- 3: C1-N2-C3-F4 -168°; C1-N2-C7-C8 -1°; C11-C12-O13-H34 169°; C15-C17-O18-C19 -99°; C17-O18-C19-C20 -49°; N2 on C7 equatorial; C8 on C7 axial; C10 on C11 equatorial; O13 on C12 equatorial; F16 on C15 axial; O18 on C17 equatorial | 7.06
- 4: C1-N2-C3-F4 -164°; C1-N2-C7-C8 -7°; C11-C12-O13-H34 164°; C15-C17-O18-C19 -82°; C17-O18-C19-C20 -1°; N2 on C7 equatorial; C8 on C7 axial; C10 on C11 equatorial; O13 on C12 equatorial; F16 on C15 axial; O18 on C17 equatorial | 8.10
- 5: C1-N2-C3-F4 69°; C1-N2-C7-C8 3°; C11-C12-O13-H34 167°; C15-C17-O18-C19 -120°; C17-O18-C19-C20 -146°; N2 on C7 equatorial; C8 on C7 axial; C10 on C11 equatorial; O13 on C12 equatorial; F16 on C15 axial; O18 on C17 equatorial | 10.23

**CN(C(F)(F)F)[C@]12CSC[C@H]1[C@@H](O)C[C@@H](F)[C@H]2Oc1cccnc1**

- 1: C1-N2-C3-F4 -39°; C1-N2-C7-C8 -13°; C11-C12-O13-H34 -33°; C15-C17-O18-C19 -73°; C17-O18-C19-C20 110°; N2 on C7 equatorial; C8 on C7 axial; C10 on C11 equatorial; O13 on C12 axial; F16 on C15 axial; O18 on C17 equatorial | 0.00
- 2: C1-N2-C3-F4 87°; C1-N2-C7-C8 -17°; C11-C12-O13-H34 90°; C15-C17-O18-C19 -81°; C17-O18-C19-C20 113°; N2 on C7 equatorial; C8 on C7 axial; C10 on C11 equatorial; O13 on C12 axial; F16 on C15 axial; O18 on C17 equatorial | 1.57
- 3: C1-N2-C3-F4 29°; C1-N2-C7-C8 -57°; C11-C12-O13-H34 -32°; C15-C17-O18-C19 -72°; C17-O18-C19-C20 -60°; N2 on C7 equatorial; C8 on C7 axial; C10 on C11 equatorial; O13 on C12 axial; F16 on C15 axial; O18 on C17 equatorial | 7.08
- 4: C1-N2-C3-F4 -91°; C1-N2-C7-C8 59°; C11-C12-O13-H34 63°; C15-C17-O18-C19 -116°; C17-O18-C19-C20 43° | 13.74